## Computed conformers of C[C@@H](O[C@]1(OCc2ccccc2)NC[C@@H]2CSCS[C@@H]2N1)[N+](=O)[O-] (gas phase, atoms numbered as in the SMILES, hydrogens last, machine-learned potential, ±0.4 kJ/mol)

conformer	shape	relative energy (kJ/mol)
1	C1-C2-O3-C4 -159°; C2-O3-C4-O5 -161°; O3-C4-O5-C6 62°; C4-O5-C6-C7 84°; O5-C6-C7-C8 -134°	0.00
2	C1-C2-O3-C4 -174°; C2-O3-C4-O5 6°; O3-C4-O5-C6 -179°; C4-O5-C6-C7 -85°; O5-C6-C7-C8 -41°; hydrogen bond N13-H···O24 2.19 Å	0.33
3	C1-C2-O3-C4 -145°; C2-O3-C4-O5 55°; O3-C4-O5-C6 64°; C4-O5-C6-C7 -150°; O5-C6-C7-C8 154°	4.90
4	C1-C2-O3-C4 -152°; C2-O3-C4-O5 57°; O3-C4-O5-C6 162°; C4-O5-C6-C7 -93°; O5-C6-C7-C8 149°	6.85
5	C1-C2-O3-C4 -175°; C2-O3-C4-O5 8°; O3-C4-O5-C6 163°; C4-O5-C6-C7 -100°; O5-C6-C7-C8 -62°; hydrogen bond N13-H···O24 2.28 Å	9.26